Distorted molecules: calculated positions (Å), displacements from the relaxed shape (Å), forces (eV/Å, ±0.009) and work on the way back, half of force times distance (eV); atoms in the order of the SMILES, hydrogens last

O=C(O)[C@H]1C=C[C@@H](CF)C=C1:

O1: at (-2.880, -0.659, -0.405); moved by (-0.018, 0.000, -0.051); force (1.550, 0.200, 3.349); work (0.099)
C2: at (-2.259, -0.627, 0.683); moved by (0.002, 0.007, -0.003); force (-1.565, -0.110, -2.561); work (-0.002)
O3: at (-2.843, -0.314, 1.877); moved by (0.002, 0.007, 0.016); force (1.313, -0.432, -0.933); work (0.008)
C4: at (-0.783, -0.945, 0.824); moved by (0.005, 0.000, -0.047); force (-0.812, 0.008, 3.591); work (0.086)
C5: at (-0.197, -1.459, -0.375); moved by (-0.002, 0.014, 0.022); force (-0.719, -2.353, -1.764); work (0.035)
C6: at (0.846, -0.964, -0.991); moved by (-0.011, -0.044, 0.008); force (1.382, 2.235, -0.097); work (0.057)
C7: at (1.556, 0.335, -0.518); moved by (0.012, 0.016, -0.007); force (-0.792, -1.220, 0.135); work (0.015)
C8: at (1.481, 1.377, -1.591); moved by (0.019, -0.013, -0.001); force (0.037, 1.234, 0.671); work (0.008)
F9: at (2.242, 2.525, -1.199); moved by (0.014, 0.039, 0.023); force (-0.673, -1.019, -0.389); work (0.029)
C10: at (0.970, 0.855, 0.759); moved by (-0.003, 0.034, -0.020); force (-1.106, -1.320, 0.664); work (0.027)
C11: at (-0.066, 0.250, 1.408); moved by (0.003, -0.018, 0.012); force (1.239, 1.146, -1.057); work (0.015)
H12: at (-3.738, -0.112, 1.650); moved by (0.030, 0.007, -0.012); force (-1.125, 0.255, -0.110); work (0.015)
H13: at (-0.767, -1.740, 1.661); moved by (-0.010, -0.017, 0.016); force (-0.036, 0.842, -1.142); work (0.016)
H14: at (-0.673, -2.367, -0.816); moved by (-0.014, -0.016, 0.007); force (0.345, 0.821, 0.451); work (0.007)
H15: at (1.207, -1.373, -1.916); moved by (-0.032, -0.006, -0.008); force (0.099, -0.309, -0.144); work (0.000)
H16: at (2.599, 0.091, -0.356); moved by (-0.011, -0.017, 0.016); force (0.392, 0.030, 0.041); work (0.002)
H17: at (0.454, 1.687, -1.750); moved by (0.020, -0.040, -0.029); force (-0.124, 0.254, 0.121); work (0.008)
H18: at (1.859, 1.030, -2.515); moved by (0.009, 0.012, 0.023); force (0.660, -0.281, -0.922); work (0.009)
H19: at (1.451, 1.710, 1.191); moved by (0.005, 0.017, -0.021); force (0.070, 0.308, 0.184); work (-0.001)
H20: at (-0.413, 0.698, 2.334); moved by (0.026, 0.013, 0.010); force (-0.138, -0.290, -0.090); work (0.004)

Sum of the work: 0.440 eV. Energy above the relaxed shape: 0.450 eV

CO[C@@H]1C[C@@H]1N(C)C:

C1: at (-2.271, -1.911, 0.207); moved by (0.000, 0.064, -0.010); force (2.002, -2.164, 0.895); work (0.074)
O2: at (-0.969, -1.397, 0.335); moved by (0.003, 0.048, -0.037); force (0.561, 1.467, -0.178); work (-0.039)
C3: at (-0.956, -0.025, 0.859); moved by (0.057, 0.111, 0.030); force (-4.980, -6.834, 0.340); work (0.516)
C4: at (-1.382, 0.998, -0.095); moved by (-0.085, 0.017, 0.046); force (2.801, -2.912, -3.095); work (0.215)
C5: at (0.064, 0.717, 0.385); moved by (-0.025, -0.067, -0.036); force (3.483, 5.934, -0.875); work (0.227)
N6: at (1.085, 0.265, -0.526); moved by (-0.009, -0.038, -0.054); force (-0.582, 1.912, -1.265); work (0.000)
C7: at (1.930, 1.435, -1.245); moved by (0.212, 0.028, -0.068); force (-11.281, -0.567, 0.734); work (1.229)
C8: at (1.934, -0.497, 0.252); moved by (-0.146, -0.008, 0.010); force (7.344, 0.547, -1.437); work (0.545)
H9: at (-2.124, -2.950, -0.150); moved by (0.035, 0.045, -0.011); force (-0.155, 0.485, 0.187); work (-0.007)
H10: at (-2.613, -1.977, 1.218); moved by (0.198, 0.005, 0.049); force (-1.270, 0.010, 0.516); work (0.113)
H11: at (-2.906, -1.445, -0.480); moved by (-0.060, -0.049, 0.029); force (-0.929, 1.272, -0.815); work (0.015)
H12: at (-1.489, -0.066, 1.808); moved by (-0.091, -0.038, -0.030); force (0.935, 0.602, 0.425); work (0.060)
H13: at (-1.455, 0.644, -1.146); moved by (-0.050, -0.038, 0.027); force (-0.304, 0.281, 0.972); work (-0.015)
H14: at (-1.977, 1.727, 0.224); moved by (-0.086, -0.096, 0.041); force (-1.839, 3.118, 1.132); work (0.047)
H15: at (0.419, 1.475, 1.103); moved by (-0.002, -0.015, -0.082); force (0.130, -0.174, -0.159); work (-0.008)
H16: at (2.466, 0.967, -1.904); moved by (0.024, -0.051, -0.012); force (3.250, -2.224, -3.644); work (-0.118)
H17: at (0.851, 2.019, -1.811); moved by (-0.109, 0.051, -0.092); force (3.769, -1.355, 1.418); work (0.305)
H18: at (2.322, 2.043, -0.566); moved by (0.080, -0.054, -0.069); force (1.982, 2.528, 2.693); work (0.082)
H19: at (2.850, -0.884, -0.482); moved by (0.035, -0.011, -0.017); force (-2.189, 0.537, 1.515); work (0.054)
H20: at (1.550, -1.366, 0.670); moved by (-0.034, -0.037, -0.052); force (-0.989, -1.143, 1.063); work (-0.010)
H21: at (2.643, 0.168, 0.948); moved by (0.030, 0.070, -0.059); force (-1.740, -1.320, -0.422); work (0.060)

Sum of the work: 3.345 eV. Energy above the relaxed shape: 3.524 eV